## Calculated bonds broken and formed (isolated molecules, 298.15 K, bond dissociation enthalpies in kcal/mol, machine-learned potential, ±0.5 kcal/mol)

COC(=O)C1CC1C=O + Br (hydrogen bromide) -> O=CC1CC1Br + COC=O (methyl formate); broken C-C in COC(=O)C1CC1C=O 104.7, Br-H in Br (hydrogen bromide) 87.2; formed C-Br in O=CC1CC1Br 77.2, C-H in COC=O (methyl formate) 99.4; ΔH 191.9 - 176.6 = 15.3 kcal/mol

CC(=O)Nc1cc(NC(C)=O)cc(N(C)C)c1 + S (hydrogen sulfide) -> CC(=O)S + CC(=O)Nc1cc(N)cc(N(C)C)c1; broken C-N in CC(=O)Nc1cc(NC(C)=O)cc(N(C)C)c1 83.7, S-H in S (hydrogen sulfide) 90.9; formed C-S in CC(=O)S 74.1, N-H in CC(=O)Nc1cc(N)cc(N(C)C)c1 90.6; ΔH 174.6 - 164.7 = 9.9 kcal/mol

COC(=O)c1ccc(CO)cc1 + [H][H] (hydrogen) -> CO (methanol) + COC(=O)c1ccccc1 (methoxycarbonylbenzene); broken C-C in COC(=O)c1ccc(CO)cc1 99.3, H-H in [H][H] (hydrogen) 104.1; formed C-H in CO (methanol) 96.0, C-H in COC(=O)c1ccccc1 (methoxycarbonylbenzene) 112.8; ΔH 203.4 - 208.8 = -5.4 kcal/mol

Cc1ccc([N+](=O)[O-])[nH]1 + Br (hydrogen bromide) -> Cc1ccc(Br)[nH]1 + O=[NH+][O-]; broken C-N in Cc1ccc([N+](=O)[O-])[nH]1 82.4, Br-H in Br (hydrogen bromide) 87.2; formed C-Br in Cc1ccc(Br)[nH]1 87.1, N-H in O=[NH+][O-] 70.4; ΔH 169.6 - 157.5 = 12.1 kcal/mol